## Reaction enthalpies from bond strengths, calculated (isolated molecules, 298.15 K, bond dissociation enthalpies in kcal/mol, ±0.5 kcal/mol)

NCCCCCCN + N → NCCCN + CCCN; broken C-C in NCCCCCCN 88.6, N-H in N 107.2; formed C-N in NCCCN 85.9, C-H in CCCN 101.4; ΔH 195.8 - 187.3 = 8.5 kcal/mol

NCCCCC[N+](=O)[O-] + C → CCN + CCCC[N+](=O)[O-]; broken C-C in NCCCCC[N+](=O)[O-] 82.0, C-H in C 104.7; formed C-C in CCN 82.5, C-H in CCCC[N+](=O)[O-] 101.6; ΔH 186.7 - 184.1 = 2.6 kcal/mol